Conformers (calculated, gas phase, atoms numbered as in the SMILES, hydrogens last, ±0.4 kJ/mol)

C=CC[C@@H](C=C)C[C@H](C=C)CCl:

conformer: shape | ΔE (kJ/mol)
1: C1-C2-C3-C4 115°; C2-C3-C4-C5 170°; C3-C4-C5-C6 -123°; C3-C4-C7-C8 168°; C4-C7-C8-C9 -73° | 0.0
2: C1-C2-C3-C4 119°; C2-C3-C4-C5 168°; C3-C4-C5-C6 12°; C3-C4-C7-C8 174°; C4-C7-C8-C9 -59° | 0.2
3: C1-C2-C3-C4 117°; C2-C3-C4-C5 -67°; C3-C4-C5-C6 115°; C3-C4-C7-C8 164°; C4-C7-C8-C9 -67° | 1.6
4: C1-C2-C3-C4 -113°; C2-C3-C4-C5 168°; C3-C4-C5-C6 109°; C3-C4-C7-C8 169°; C4-C7-C8-C9 -65° | 3.2
5: C1-C2-C3-C4 119°; C2-C3-C4-C5 62°; C3-C4-C5-C6 -119°; C3-C4-C7-C8 56°; C4-C7-C8-C9 179° | 3.6

COP(OC)OC[SiH3]:

1: C1-O2-P3-O4 -178°; O2-P3-O4-C5 46°; O2-P3-O6-C7 174°; P3-O6-C7-Si8 -178° | 0.0
2: C1-O2-P3-O4 89°; O2-P3-O4-C5 52°; O2-P3-O6-C7 73°; P3-O6-C7-Si8 176° | 0.4
3: C1-O2-P3-O4 -72°; O2-P3-O4-C5 169°; O2-P3-O6-C7 41°; P3-O6-C7-Si8 52° | 0.9
4: C1-O2-P3-O4 51°; O2-P3-O4-C5 97°; O2-P3-O6-C7 174°; P3-O6-C7-Si8 -80° | 1.7
5: C1-O2-P3-O4 -173°; O2-P3-O4-C5 73°; O2-P3-O6-C7 50°; P3-O6-C7-Si8 117° | 2.2

19
COP(OC)OC[SiH3] conformer 1, 0.0 kJ/mol
C 1.4240 2.4378 -0.4544
O 0.9719 1.7466 0.7069
P 1.2570 0.1528 0.7603
O 0.5483 -0.1717 2.1585
C -0.7507 0.3424 2.4797
O 0.1115 -0.2667 -0.3401
C 0.0967 -1.6541 -0.7213
Si -1.2430 -1.8578 -2.0229
H 2.4220 2.1036 -0.7451
H 0.7359 2.2753 -1.2821
H 1.4597 3.4939 -0.2066
H -1.0979 -0.2116 3.3457
H -1.4347 0.1974 1.6457
H -0.6830 1.4009 2.7149
H -0.1159 -2.2843 0.1477
H 1.0756 -1.9538 -1.1068
H -0.9406 -1.0085 -3.1891
H -1.2921 -3.2736 -2.4405
H -2.5446 -1.4685 -1.4507

19
COP(OC)OC[SiH3] conformer 2, 0.4 kJ/mol
C 2.1037 -1.6900 1.2559
O 1.0085 -1.0464 0.6090
P 1.0589 0.5860 0.5363
O 1.8466 0.8772 -0.8270
C 1.4466 0.2835 -2.0686
O -0.4555 0.7762 -0.0259
C -1.5224 0.5531 0.9108
Si -3.1322 0.9578 0.0289
H 2.4715 -1.0946 2.0931
H 1.7480 -2.6473 1.6245
H 2.9184 -1.8526 0.5512
H 2.2782 0.4069 -2.7544
H 1.2285 -0.7741 -1.9337
H 0.5658 0.7895 -2.4543
H -1.3883 1.1842 1.7953
H -1.5134 -0.4878 1.2434
H -3.2812 0.0825 -1.1475
H -4.2541 0.7280 0.9619
H -3.1277 2.3679 -0.3989

19
COP(OC)OC[SiH3] conformer 3, 0.9 kJ/mol
C -0.6057 -1.4799 -2.2445
O 0.3588 -0.6356 -1.6214
P 0.9239 -1.1067 -0.1777
O -0.4529 -0.7961 0.6594
C -0.5115 -1.2905 1.9973
O 1.8253 0.1732 0.1428
C 1.4023 1.5248 -0.1389
Si -0.2865 2.1000 0.4986
H -1.5798 -1.3470 -1.7774
H -0.3106 -2.5288 -2.1747
H -0.6553 -1.1916 -3.2895
H -1.5582 -1.3210 2.2843
H 0.0289 -0.6287 2.6730
H -0.0874 -2.2934 2.0601
H 1.4553 1.6924 -1.2158
H 2.1589 2.1569 0.3256
H -0.2121 3.5752 0.3814
H -1.4252 1.6333 -0.3055
H -0.4682 1.7633 1.9228

19
COP(OC)OC[SiH3] conformer 4, 1.7 kJ/mol
C 1.7175 -0.3856 -2.0991
O 2.1533 -0.7346 -0.7789
P 1.2805 -0.3823 0.5138
O -0.2101 -0.9547 0.1411
C -0.5638 -2.2482 0.6235
O 0.9433 1.1623 0.1553
C 0.0275 1.8503 1.0238
Si -1.8025 1.4793 0.6932
H 1.8440 0.6812 -2.2624
H 0.6722 -0.6540 -2.2378
H 2.3399 -0.9461 -2.7889
H -0.0334 -2.4808 1.5480
H -0.3277 -3.0043 -0.1239
H -1.6338 -2.2463 0.8136
H 0.1997 2.9125 0.8518
H 0.2812 1.6564 2.0720
H -2.5455 2.6625 1.1836
H -2.0356 1.3293 -0.7529
H -2.3068 0.3032 1.4242

O=C(O/C=N/[C@@H]1CCC[C@@H]2CCC[C@@H]21)c1cccnc1:

1: O1-C2-O3-C4 0°; C2-O3-C4-N5 -180°; C4-N5-C6-C7 -119°; O1-C2-C15-C16 0°; N5 on C6 equatorial; C11 on C10 equatorial; C13 on C14 axial | 0.0
2: O1-C2-O3-C4 -1°; C2-O3-C4-N5 -180°; C4-N5-C6-C7 -119°; O1-C2-C15-C16 179°; N5 on C6 equatorial; C11 on C10 equatorial; C13 on C14 axial | 0.0
3: O1-C2-O3-C4 -3°; C2-O3-C4-N5 174°; C4-N5-C6-C7 -124°; O1-C2-C15-C16 178°; N5 on C6 equatorial; C11 on C10 equatorial; C13 on C14 axial | 0.3
4: O1-C2-O3-C4 2°; C2-O3-C4-N5 -178°; C4-N5-C6-C7 6°; O1-C2-C15-C16 0°; N5 on C6 equatorial; C11 on C10 equatorial; C13 on C14 axial | 5.3

O=C(O/C=N/[C@@H]1CCC[C@@H]2CCC[C@H]21)c1cccnc1:

1: O1-C2-O3-C4 1°; C2-O3-C4-N5 -180°; C4-N5-C6-C7 -123°; O1-C2-C15-C16 -1°; N5 on C6 equatorial; C11 on C10 equatorial; C13 on C14 equatorial | 0.0
2: O1-C2-O3-C4 1°; C2-O3-C4-N5 178°; C4-N5-C6-C7 -123°; O1-C2-C15-C16 180°; N5 on C6 equatorial; C11 on C10 equatorial; C13 on C14 equatorial | 0.0
3: O1-C2-O3-C4 -1°; C2-O3-C4-N5 175°; C4-N5-C6-C7 -124°; O1-C2-C15-C16 -2°; N5 on C6 equatorial; C11 on C10 equatorial; C13 on C14 equatorial | 0.1
4: O1-C2-O3-C4 3°; C2-O3-C4-N5 -174°; C4-N5-C6-C7 -121°; O1-C2-C15-C16 3°; N5 on C6 equatorial; C11 on C10 equatorial; C13 on C14 equatorial | 0.2
5: O1-C2-O3-C4 -2°; C2-O3-C4-N5 174°; C4-N5-C6-C7 -124°; O1-C2-C15-C16 177°; N5 on C6 equatorial; C11 on C10 equatorial; C13 on C14 equatorial | 0.2